Heats of reaction, calculated (isolated molecules, 298.15 K, ±0.5 kcal/mol)

reaction: type; heat of reaction (kcal/mol)
COOCC(=O)O + ClCl ⇌ COOC(Cl)C(=O)O + Cl: chlorination of a saturated carbon; -25.8
COOCC(=O)O + CO ⇌ COOCC(=O)OC + O: esterification with methanol; -5.1
COOCC(=O)O + [H][H] ⇌ CO + O=C(O)CO: reduction of the peroxide with hydrogen; -69.8
COOCC(=O)O + C ⇌ CC(=O)O + COOC: exchange of groups with methane; 2.2
COOCC(=O)O + C ⇌ CCOOC + O=CO: exchange of groups with methane; 6.7
COOCC(=O)O + CN ⇌ CNC(=O)COOC + O: condensation of the acid with methylamine; -9.3
COOCC(=O)O + ClCl ⇌ O=C(O)COOCCl + Cl: chlorination of a saturated carbon; -29.5
COOCC(=O)O ⇌ COOC + O=C=O: loss of carbon dioxide; -6.9
COOCC(=O)OC + ClCl ⇌ COOCC(=O)OCCl + Cl: chlorination of a saturated carbon; -26.3
COOCC(=O)OC + C ⇌ CCOOC + COC=O: exchange of groups with methane; 6.7
COOCC(=O)OC + O ⇌ CO + COOCC(=O)O: hydrolysis of the C(=O)-O bond; 5.1
COOCC(=O)OC + C ⇌ COC(C)=O + COOC: exchange of groups with methane; 2.6
COOCC(=O)OC + ClCl ⇌ COOC(Cl)C(=O)OC + Cl: chlorination of a saturated carbon; -26.5
COOCC(=O)OC + [H][H] ⇌ CO + COC(=O)CO: reduction of the peroxide with hydrogen; -69.9
COOCC(C)(C)C + [H][H] ⇌ CC(C)(C)CO + CO: reduction of the peroxide with hydrogen; -67.5
COOCC(C)(C)C + C ⇌ CC(C)(C)C + COOC: exchange of groups with methane; 4.9
COOCC(C)(C)C + ClCl ⇌ CC(C)(C)COOCCl + Cl: chlorination of a saturated carbon; -31.9
COOCC(C)(C)C + ClCl ⇌ COOCC(C)(C)CCl + Cl: chlorination of a saturated carbon; -29.3
COOCC(C)(C)C + C ⇌ CC(C)C + CCOOC: exchange of groups with methane; 4.8
COOCC(C)=O + O ⇌ COOCC(C)(O)O: hydration of the carbonyl group; -6.7
COOCC(C)=O + CO ⇌ COOCC(C)(O)OC: addition of methanol to the carbonyl group; -9.3
COOCC(C)=O + CN ⇌ CN=C(C)COOC + O: imine formation with methylamine; -0.7
COOCC(C)=O + ClCl ⇌ CC(=O)COOCCl + Cl: chlorination of a saturated carbon; -30.7
COOCC(C)=O + C#N ⇌ COOCC(C)(O)C#N: addition of hydrogen cyanide to the carbonyl group; -12.6
COOCC(C)=O + ClCl ⇌ COOC(Cl)C(C)=O + Cl: chlorination of a saturated carbon; -29.4
COOCC(C)=O + NO ⇌ COOCC(C)=NO + O: oxime formation; -10.6
COOCC(C)=O + [H][H] ⇌ CC(=O)CO + CO: reduction of the peroxide with hydrogen; -70.2
COOCC(C)C + ClCl ⇌ COOC(Cl)C(C)C + Cl: chlorination of a saturated carbon; -33.8
COOCC(C)C + [H][H] ⇌ CC(C)CO + CO: reduction of the peroxide with hydrogen; -67.0
COOCC(C)C + ClCl ⇌ CC(C)COOCCl + Cl: chlorination of a saturated carbon; -31.7
COOCC(C)C + C ⇌ CCC + CCOOC: exchange of groups with methane; 4.5
COOCC(F)(F)F + [H][H] ⇌ CO + OCC(F)(F)F: reduction of the peroxide with hydrogen; -69.3
COOCC(F)(F)F + ClCl ⇌ FC(F)(F)COOCCl + Cl: chlorination of a saturated carbon; -30.3
COOCC(F)(F)F + ClCl ⇌ COOC(Cl)C(F)(F)F + Cl: chlorination of a saturated carbon; -26.8
COOCC(F)(F)F + C ⇌ CCOOC + FC(F)F: exchange of groups with methane; 5.0
COOCC(F)(F)F + C ⇌ CC(F)(F)F + COOC: exchange of groups with methane; -0.3
COOCC(N)=O + C ⇌ CC(N)=O + COOC: exchange of groups with methane; 5.5
COOCC(N)=O + ClCl ⇌ COOC(Cl)C(N)=O + Cl: chlorination of a saturated carbon; -27.8
COOCC(N)=O + O ⇌ COOCC(=O)O + N: hydrolysis of the C(=O)-N bond; 3.4
COOCC(N)=O + C ⇌ CCOOC + NC=O: exchange of groups with methane; 8.4
COOCC(N)=O + ClCl ⇌ NC(=O)COOCCl + Cl: chlorination of a saturated carbon; -31.1
COOCC(N)=O + [H][H] ⇌ CO + NC(=O)CO: reduction of the peroxide with hydrogen; -68.2
COOCC=O + ClCl ⇌ COOC(Cl)C=O + Cl: chlorination of a saturated carbon; -28.9
COOCC=O + C ⇌ CC=O + COOC: exchange of groups with methane; 2.7
COOCC=O + C#N ⇌ COOCC(O)C#N: addition of hydrogen cyanide to the carbonyl group; -14.5
COOCC=O + ClCl ⇌ O=CCOOCCl + Cl: chlorination of a saturated carbon; -30.6
COOCC=O + O ⇌ COOCC(O)O: hydration of the carbonyl group; -8.5
COOCC=O + [H][H] ⇌ COOCCO: hydrogenation of the C=O bond; -20.0
COOCC=O + NO ⇌ COOCC=NO + O: oxime formation; -12.9
COOCC=O + CN ⇌ CN=CCOOC + O: imine formation with methylamine; -4.8
COOCCCl ⇌ C=COOC + Cl: loss of hydrogen chloride; 12.3
COOCCCl + C ⇌ CCOOC + CCl: exchange of groups with methane; 3.7
COOCCCl + [H][H] ⇌ CO + OCCCl: reduction of the peroxide with hydrogen; -68.7
COOCCCl + ClCl ⇌ COOCC(Cl)Cl + Cl: chlorination of a saturated carbon; -27.0
COOCCCl + C ⇌ CCCl + COOC: exchange of groups with methane; 4.7
COOCCCl + O ⇌ COOCCO + Cl: exchange of chlorine for hydroxyl; 4.7
COOCCCl + ClCl ⇌ COOC(Cl)CCl + Cl: chlorination of a saturated carbon; -31.4
COOCCN + C ⇌ CCOOC + CN: exchange of groups with methane; 5.1
COOCCN + ClCl ⇌ COOC(Cl)CN + Cl: chlorination of a saturated carbon; -33.8
COOCCN + [H][H] ⇌ CO + NCCO: reduction of the peroxide with hydrogen; -68.8
COOCCN + C ⇌ CCN + COOC: exchange of groups with methane; 6.2
COOCCN + ClCl ⇌ COOCC(N)Cl + Cl: chlorination of a saturated carbon; -33.5
COOCCO + C ⇌ CCO + COOC: exchange of groups with methane; 6.4
COOCCO ⇌ COOCC=O + [H][H]: loss of hydrogen from the alcohol; 20.0
COOCCO ⇌ C=COOC + O: loss of water; 7.6
COOCCO + [H][H] ⇌ CO + OCCO: reduction of the peroxide with hydrogen; -67.5
COOCCO + C ⇌ CCOOC + CO: exchange of groups with methane; 6.4
COOCCO + ClCl ⇌ COOCC(O)Cl + Cl: chlorination of a saturated carbon; -32.9
COOCCO + ClCl ⇌ OCCOOCCl + Cl: chlorination of a saturated carbon; -32.4
COOCCc1ccccc1 + C ⇌ CCc1ccccc1 + COOC: exchange of groups with methane; 5.8
COOCCc1ccccc1 + ClCl ⇌ COOC(Cl)Cc1ccccc1 + Cl: chlorination of a saturated carbon; -33.5
COOCCc1ccccc1 + ClCl ⇌ COOCCc1ccccc1Cl + Cl: chlorination of the aromatic ring; -30.6
COOCCc1ccccc1 + ClCl ⇌ COOCCc1ccc(Cl)cc1 + Cl: chlorination of the aromatic ring; -29.4
COOCCc1ccccc1 + C ⇌ CCOOC + Cc1ccccc1: exchange of groups with methane; 2.8
COOCCc1ccccc1 + O[N+](=O)[O-] ⇌ COOCCc1cccc([N+](=O)[O-])c1 + O: nitration of the aromatic ring with nitric acid; -31.5
COOCCc1ccccc1 + O[N+](=O)[O-] ⇌ COOCCc1ccccc1[N+](=O)[O-] + O: nitration of the aromatic ring with nitric acid; -29.7
COOCCc1ccccc1 + [H][H] ⇌ CO + OCCc1ccccc1: reduction of the peroxide with hydrogen; -68.2